Calculated effects of one substituent (isolated molecules, 298.15 K, ±2 kJ/mol):

Bond dissociation enthalpy

substituent	molecule	product	bond dissociation enthalpy (kJ/mol)
vinyl	C=CCN=C=S	C=C[CH]N=C=S + [H]	328
isopropenyl	C=C(C)CN=C=S	C=C(C)[CH]N=C=S + [H]	332
methoxycarbonyl	COC(=O)CN=C=S	COC(=O)[CH]N=C=S + [H]	351
methylthio	CSCN=C=S	CS[CH]N=C=S + [H]	357
carbamoyl	NC(=O)CN=C=S	NC(=O)[CH]N=C=S + [H]	360
bromo	S=C=NCBr	S=C=N[CH]Br + [H]	372
methyl	CCN=C=S	C[CH]N=C=S + [H]	372
methylsulfinyl	CS(=O)CN=C=S	CS(=O)[CH]N=C=S + [H]	374
isopropyl	CC(C)CN=C=S	CC(C)[CH]N=C=S + [H]	375
carboxymethyl	O=C(O)CCN=C=S	O=C(O)C[CH]N=C=S + [H]	377
acetoxy	CC(=O)OCN=C=S	CC(=O)O[CH]N=C=S + [H]	378
aminomethyl	NCCN=C=S	NC[CH]N=C=S + [H]	382

substituent	molecule	product	bond dissociation enthalpy (kJ/mol)
ethynyl	C#CCCCCP(C)(C)=O	C#C[CH2] + [CH2]CCP(C)(C)=O	330
amino	CP(C)(=O)CCCCN	[CH2]CCP(C)(C)=O + [CH2]N	349
formyl	CP(C)(=O)CCCCC=O	[CH2]CCP(C)(C)=O + [CH2]C=O	349
acetyl	CC(=O)CCCCP(C)(C)=O	[CH2]C(C)=O + [CH2]CCP(C)(C)=O	363
cyclopropyl	CP(C)(=O)CCCCC1CC1	[CH2]CCP(C)(C)=O + [CH2]C1CC1	363
chloro	CP(C)(=O)CCCCCl	[CH2]CCP(C)(C)=O + [CH2]Cl	373
carbamoyl	CP(C)(=O)CCCCC(N)=O	[CH2]CCP(C)(C)=O + [CH2]C(N)=O	375
H	CCCCP(C)(C)=O	[CH3] + [CH2]CCP(C)(C)=O	375

Deprotonation enthalpy

substituent	molecule	product	deprotonation enthalpy (kJ/mol)
nitro	O=C(NC[N+](=O)[O-])c1ccccc1	O=C(N[CH-][N+](=O)[O-])c1ccccc1	1430
formyl	O=CCNC(=O)c1ccccc1	O=C[CH-]NC(=O)c1ccccc1	1452
acetyl	CC(=O)CNC(=O)c1ccccc1	CC(=O)[CH-]NC(=O)c1ccccc1	1463
carboxy	O=C(O)CNC(=O)c1ccccc1	O=C(O)[CH-]NC(=O)c1ccccc1	1479
methoxycarbonyl	COC(=O)CNC(=O)c1ccccc1	COC(=O)[CH-]NC(=O)c1ccccc1	1492
cyano	N#CCNC(=O)c1ccccc1	N#C[CH-]NC(=O)c1ccccc1	1500
methylsulfonyl	CS(=O)(=O)CNC(=O)c1ccccc1	CS(=O)(=O)[CH-]NC(=O)c1ccccc1	1501
carbamoyl	NC(=O)CNC(=O)c1ccccc1	NC(=O)[CH-]NC(=O)c1ccccc1	1503